**Hydrolysis of the C(=O)-O bond with O by substituent, computed (isolated molecules, 298.15 K, machine-learned potential, ±0.6 kcal/mol)**

substituent: molecule; product; reaction enthalpy (kcal/mol)
chloro: NC(C(=O)OCCl)C1CC1; NC(C(=O)O)C1CC1 + OCCl; 0.3
acetyl: CC(=O)COC(=O)C(N)C1CC1; CC(=O)CO + NC(C(=O)O)C1CC1; 0.9
carboxy: NC(C(=O)OCC(=O)O)C1CC1; NC(C(=O)O)C1CC1 + O=C(O)CO; 1.5
cyano: N#CCOC(=O)C(N)C1CC1; N#CCO + NC(C(=O)O)C1CC1; 2.3
ethynyl: C#CCOC(=O)C(N)C1CC1; C#CCO + NC(C(=O)O)C1CC1; 3.0
hydroxymethyl: NC(C(=O)OCCO)C1CC1; NC(C(=O)O)C1CC1 + OCCO; 3.7
vinyl: C=CCOC(=O)C(N)C1CC1; C=CCO + NC(C(=O)O)C1CC1; 3.8
dimethylamino: CN(C)COC(=O)C(N)C1CC1; CN(C)CO + NC(C(=O)O)C1CC1; 4.3
methyl: CCOC(=O)C(N)C1CC1; CCO + NC(C(=O)O)C1CC1; 4.8
H: COC(=O)C(N)C1CC1; CO + NC(C(=O)O)C1CC1; 4.9
ethyl: CCCOC(=O)C(N)C1CC1; CCCO + NC(C(=O)O)C1CC1; 5.1
isopropyl: CC(C)COC(=O)C(N)C1CC1; CC(C)CO + NC(C(=O)O)C1CC1; 5.1